Deprotonation enthalpies (computed, isolated molecules, 298.15 K, ±0.6 kcal/mol)

**O=C(O)C(NCCl)c1ccco1**

ion formed,atom,deprotonation enthalpy (kcal/mol)
O=C([O-])C(NCCl)c1ccco1,O,330.2
O=C(O)[C-](NCCl)c1ccco1,C,346.0

**O=C(O)C(NCc1ccccc1)c1ccncc1**

ion formed,atom,deprotonation enthalpy (kcal/mol)
O=C([O-])C(NCc1ccccc1)c1ccncc1,O,329.9
O=C(O)[C-](NCc1ccccc1)c1ccncc1,C,340.3